A relaxed molecule, calculated positions (Å). Atoms in the order of the SMILES, hydrogens last

NC(=O)CC[C@H](Cl)Oc1ccccc1

C6 [C@H]: H21, Cl7, O8 anticlockwise seen from C5

| atom | x (Å) | y (Å) | z (Å) |
| --- | --- | --- | --- |
| N1 | -2.620 | -1.296 | -2.148 |
| C2 | -2.349 | -1.501 | -0.834 |
| O3 | -1.902 | -2.555 | -0.420 |
| C4 | -2.680 | -0.334 | 0.076 |
| C5 | -2.073 | -0.484 | 1.464 |
| C6 | -0.562 | -0.489 | 1.426 |
| Cl7 | 0.060 | -0.646 | 3.115 |
| O8 | -0.141 | 0.703 | 0.852 |
| C9 | 1.141 | 0.790 | 0.364 |
| C10 | 2.120 | -0.178 | 0.553 |
| C11 | 3.381 | 0.024 | -0.007 |
| C12 | 3.666 | 1.170 | -0.736 |
| C13 | 2.675 | 2.134 | -0.906 |
| C14 | 1.416 | 1.948 | -0.358 |
| H15 | -2.890 | -0.395 | -2.492 |
| H16 | -2.392 | -2.022 | -2.802 |
| H17 | -3.767 | -0.282 | 0.162 |
| H18 | -2.349 | 0.596 | -0.386 |
| H19 | -2.400 | -1.416 | 1.919 |
| H20 | -2.396 | 0.341 | 2.097 |
| H21 | -0.174 | -1.352 | 0.891 |
| H22 | 1.929 | -1.063 | 1.138 |
| H23 | 4.145 | -0.727 | 0.140 |
| H24 | 4.647 | 1.314 | -1.163 |
| H25 | 2.883 | 3.034 | -1.468 |
| H26 | 0.635 | 2.685 | -0.477 |